Conformers (computed, gas phase, atoms numbered as in the SMILES, hydrogens last, ±0.004 eV)

COCCC(=O)/N=C/S(C)(=O)=O

conformer,shape,ΔE (eV)
1,C1-O2-C3-C4 -174°; O2-C3-C4-C5 55°; C3-C4-C5-O6 -143°; C4-C5-N7-C8 -108°; N7-C8-S9-C10 13°,0.000
2,C1-O2-C3-C4 179°; O2-C3-C4-C5 -59°; C3-C4-C5-O6 -68°; C4-C5-N7-C8 -98°; N7-C8-S9-C10 5°,0.040
3,C1-O2-C3-C4 -180°; O2-C3-C4-C5 -58°; C3-C4-C5-O6 -69°; C4-C5-N7-C8 -101°; N7-C8-S9-C10 4°,0.041
4,C1-O2-C3-C4 -76°; O2-C3-C4-C5 -55°; C3-C4-C5-O6 -79°; C4-C5-N7-C8 -103°; N7-C8-S9-C10 14°,0.078

COCCC(=O)/N=C\c1ccc(C)cc1

conformer,shape,ΔE (eV)
1,C1-O2-C3-C4 173°; O2-C3-C4-C5 -66°; C3-C4-C5-O6 -76°; C4-C5-N7-C8 -105°; N7-C8-C9-C10 -31°,0.000
2,C1-O2-C3-C4 180°; O2-C3-C4-C5 -178°; C3-C4-C5-O6 -6°; C4-C5-N7-C8 -86°; N7-C8-C9-C10 159°,0.007
3,C1-O2-C3-C4 -180°; O2-C3-C4-C5 -178°; C3-C4-C5-O6 -4°; C4-C5-N7-C8 -86°; N7-C8-C9-C10 160°,0.007

COCCC(=O)/N=C\c1ccccc1

conformer,shape,ΔE (eV)
1,C1-O2-C3-C4 -171°; O2-C3-C4-C5 59°; C3-C4-C5-O6 -140°; C4-C5-N7-C8 -108°; N7-C8-C9-C10 -21°,0.000
2,C1-O2-C3-C4 -179°; O2-C3-C4-C5 179°; C3-C4-C5-O6 6°; C4-C5-N7-C8 86°; N7-C8-C9-C10 21°,0.027

COc1ccc(/C=N/C(=O)CC=O)cc1

conformer,shape,ΔE (eV)
1,C1-O2-C3-C4 0°; C5-C6-C7-N8 179°; C7-N8-C9-O10 -55°; N8-C9-C11-C12 -74°; C9-C11-C12-O13 -5°,0.000
2,C1-O2-C3-C4 -180°; C5-C6-C7-N8 1°; C7-N8-C9-O10 40°; N8-C9-C11-C12 172°; C9-C11-C12-O13 -133°,0.003
3,C1-O2-C3-C4 2°; C5-C6-C7-N8 0°; C7-N8-C9-O10 -54°; N8-C9-C11-C12 -77°; C9-C11-C12-O13 -5°,0.010
4,C1-O2-C3-C4 180°; C5-C6-C7-N8 178°; C7-N8-C9-O10 -41°; N8-C9-C11-C12 -177°; C9-C11-C12-O13 130°,0.011
5,C1-O2-C3-C4 0°; C5-C6-C7-N8 180°; C7-N8-C9-O10 0°; N8-C9-C11-C12 -56°; C9-C11-C12-O13 -128°,0.039

COc1ccc(/C=N/C(=O)CCC(=O)O)cc1

conformer,shape,ΔE (eV)
1,C1-O2-C3-C4 -180°; C5-C6-C7-N8 1°; C7-N8-C9-O10 49°; N8-C9-C11-C12 164°; C9-C11-C12-C13 -65°,0.000
2,C1-O2-C3-C4 -179°; C5-C6-C7-N8 -179°; C7-N8-C9-O10 49°; N8-C9-C11-C12 165°; C9-C11-C12-C13 -65°,0.009
3,C1-O2-C3-C4 0°; C5-C6-C7-N8 -1°; C7-N8-C9-O10 -46°; N8-C9-C11-C12 -171°; C9-C11-C12-C13 66°,0.010
4,C1-O2-C3-C4 -180°; C5-C6-C7-N8 0°; C7-N8-C9-O10 0°; N8-C9-C11-C12 177°; C9-C11-C12-C13 178°,0.083

COc1ccc(/C=N\C(=O)CCF)cc1

conformer,shape,ΔE (eV)
1,C1-O2-C3-C4 0°; C5-C6-C7-N8 -11°; C7-N8-C9-O10 98°; N8-C9-C11-C12 168°; C9-C11-C12-F13 -72°,0.000
2,C1-O2-C3-C4 0°; C5-C6-C7-N8 6°; C7-N8-C9-O10 -95°; N8-C9-C11-C12 -169°; C9-C11-C12-F13 72°,0.000
3,C1-O2-C3-C4 -179°; C5-C6-C7-N8 -6°; C7-N8-C9-O10 95°; N8-C9-C11-C12 167°; C9-C11-C12-F13 -71°,0.012
4,C1-O2-C3-C4 -180°; C5-C6-C7-N8 9°; C7-N8-C9-O10 -98°; N8-C9-C11-C12 -168°; C9-C11-C12-F13 71°,0.013
5,C1-O2-C3-C4 180°; C5-C6-C7-N8 -160°; C7-N8-C9-O10 -100°; N8-C9-C11-C12 180°; C9-C11-C12-F13 179°,0.037